## Isomers (calculated, isolated molecules, 298.15 K)

### C5H3F2N3O2 (±2 kJ/mol)

{"isomer": "O=C(O)c1ncnc(C(F)F)n1", "enthalpy_above_the_lowest_of_these_kj_per_mol": 0}
{"isomer": "O=C(O)c1cnnc(C(F)F)n1", "enthalpy_above_the_lowest_of_these_kj_per_mol": 96}
{"isomer": "O=[N+]([O-])c1ccnc(C(F)F)n1", "enthalpy_above_the_lowest_of_these_kj_per_mol": 308}

### C5H7F3O2 (±0.8 kJ/mol)

{"isomer": "C/C=C/[C@H](O)OC(F)(F)F", "enthalpy_above_the_lowest_of_these_kj_per_mol": 0}
{"isomer": "C/C=C\\[C@H](O)OC(F)(F)F", "enthalpy_above_the_lowest_of_these_kj_per_mol": 6}

### C10H10N2O (±1 kJ/mol)

{"isomer": "CO[C@H]1N[C@@H]1c1ccc(C#N)cc1", "enthalpy_above_the_lowest_of_these_kj_per_mol": 0}
{"isomer": "CO[C@H]1N[C@H]1c1ccc(C#N)cc1", "enthalpy_above_the_lowest_of_these_kj_per_mol": 0}

### C13H16N6O3S (±1.4 kJ/mol)

{"isomer": "COC(=O)[C@]1(/C=C/n2cnnc2N(C)c2nnco2)CCSC1", "enthalpy_above_the_lowest_of_these_kj_per_mol": 0}
{"isomer": "COC(=O)[C@]1(/C=C\\n2cnnc2N(C)c2nnco2)CCSC1", "enthalpy_above_the_lowest_of_these_kj_per_mol": 9}

### C9H11NOS (±0.9 kJ/mol)

{"isomer": "CS/C=C/OCc1ccncc1", "enthalpy_above_the_lowest_of_these_kj_per_mol": 0}
{"isomer": "CS/C=C\\OCc1ccncc1", "enthalpy_above_the_lowest_of_these_kj_per_mol": 2}

### C7H16O2Si (±0.8 kJ/mol)

{"isomer": "CO/C=C/OC[Si](C)(C)C", "enthalpy_above_the_lowest_of_these_kj_per_mol": 0}
{"isomer": "CO/C=C\\OC[Si](C)(C)C", "enthalpy_above_the_lowest_of_these_kj_per_mol": 3}

### C10H18N2OS (±1 kJ/mol)

{"isomer": "NC(=O)[C@H]1C[C@@H]2CCC[C@H]2[C@H](N)CS1", "enthalpy_above_the_lowest_of_these_kj_per_mol": 0}
{"isomer": "NC(=O)[C@H]1C[C@H]2CCC[C@@H]2[C@H](N)CS1", "enthalpy_above_the_lowest_of_these_kj_per_mol": 6}
{"isomer": "NC(=O)[C@H]1C[C@H]2CCC[C@H]2[C@H](N)CS1", "enthalpy_above_the_lowest_of_these_kj_per_mol": 20}
{"isomer": "NC(=O)[C@H]1C[C@H]2CCC[C@H]2[C@@H](N)CS1", "enthalpy_above_the_lowest_of_these_kj_per_mol": 23}

### C11H11N3O (±1 kJ/mol)

{"isomer": "CC(=O)N[C@H]1N[C@H]1c1ccc(C#N)cc1", "enthalpy_above_the_lowest_of_these_kj_per_mol": 0}
{"isomer": "CC(=O)N[C@H]1N[C@@H]1c1ccc(C#N)cc1", "enthalpy_above_the_lowest_of_these_kj_per_mol": 7}